## Calculated enthalpies of homolysis (isolated molecules, 298.15 K, ±0.5 kcal/mol)

### OCCc1cccc(CF)c1

bond,radicals formed,enthalpy of homolysis (kcal/mol)
C-C,[CH2]O + [CH2]c1cccc(CF)c1,75.6
C-H,OCCc1cccc([CH]F)c1 + [H] (hydrogen atom),87.1
C-H,OC[CH]c1cccc(CF)c1 + [H] (hydrogen atom),89.9
C-H,O[CH]Cc1cccc(CF)c1 + [H] (hydrogen atom),95.5
C-O,[OH] (hydroxyl radical) + [CH2]Cc1cccc(CF)c1,95.7
C-F,[CH2]c1cccc(CCO)c1 + [F] (fluorine atom),98.9
C-C,OCCc1c[c]ccc1 + [CH2]F,103.3
C-C,[CH2]CO + FCc1c[c]ccc1,104.2
O-H,[O]CCc1cccc(CF)c1 + [H] (hydrogen atom),105.9
C-H,OCCc1c[c]cc(CF)c1 + [H] (hydrogen atom),112.7
C-H,OCCc1[c]c(CF)ccc1 + [H] (hydrogen atom),112.8
C-H,OCCc1cc[c]c(CF)c1 + [H] (hydrogen atom),112.9
C-H,OCCc1[c]ccc(CF)c1 + [H] (hydrogen atom),113.0

### COP(OC)OCN(C)C

bond,radicals formed,enthalpy of homolysis (kcal/mol)
C-O,COP([O])OC + [CH2]N(C)C,55.6
C-O,[CH3] (methyl radical) + COP([O])OCN(C)C,56.5
C-N,C[N]COP(OC)OC + [CH3] (methyl radical),81.4
C-N,[CH2]OP(OC)OC + C[N]C,83.1
C-H,[CH2]N(C)COP(OC)OC + [H] (hydrogen atom),93.1
C-H,COP(OC)O[CH]N(C)C + [H] (hydrogen atom),95.1
O-P,C[O] (methoxy radical) + CO[P]OCN(C)C,95.1
O-P,CO[P]OC + CN(C)C[O],96.0
C-H,[CH2]OP(OC)OCN(C)C + [H] (hydrogen atom),98.1

### NNC1CCCC(NCc2cccnc2)C1

bond,radicals formed,enthalpy of homolysis (kcal/mol)
N-N,[NH2] (amino radical) + [NH]C1CCCC(NCc2cccnc2)C1,65.0
C-N,[NH]N + [CH]1CCCC(NCc2cccnc2)C1,67.5
C-N,[NH]C1CCCC(NN)C1 + [CH2]c1cccnc1,70.8
C-H,NNC1CCCC(N[CH]c2cccnc2)C1 + [H] (hydrogen atom),79.7
N-H,N[N]C1CCCC(NCc2cccnc2)C1 + [H] (hydrogen atom),79.8
N-H,[NH]NC1CCCC(NCc2cccnc2)C1 + [H] (hydrogen atom),80.9
C-N,NNC1C[CH]CCC1 + [NH]Cc1cccnc1,83.2
C-H,NN[C]1CCCC(NCc2cccnc2)C1 + [H] (hydrogen atom),91.5
C-H,NNC1CCC[C](NCc2cccnc2)C1 + [H] (hydrogen atom),92.0
N-H,NNC1CCCC([N]Cc2cccnc2)C1 + [H] (hydrogen atom),94.8
C-C,[CH2]NC1CCCC(NN)C1 + [c]1cccnc1,96.2
C-H,NNC1C[CH]CC(NCc2cccnc2)C1 + [H] (hydrogen atom),98.8
C-H,NNC1[CH]C(NCc2cccnc2)CCC1 + [H] (hydrogen atom),99.6
C-H,NNC1CC[CH]C(NCc2cccnc2)C1 + [H] (hydrogen atom),99.9
C-H,NNC1[CH]CCC(NCc2cccnc2)C1 + [H] (hydrogen atom),100.3
C-H,NNC1CCCC(NCc2[c]nccc2)C1 + [H] (hydrogen atom),106.8
C-H,NNC1CCCC(NCc2cc[c]nc2)C1 + [H] (hydrogen atom),107.0
C-H,NNC1CCCC(NCc2[c]ccnc2)C1 + [H] (hydrogen atom),111.6
C-H,NNC1CCCC(NCc2c[c]cnc2)C1 + [H] (hydrogen atom),112.8